Conformers of CO/C(C[S@@](C)=O)=N\CC#N, computed (gas phase, atoms numbered as in the SMILES, hydrogens last, from a machine-learned potential, ±0.1 kcal/mol)

conformer	shape	relative energy (kcal/mol)
1	C1-O2-C3-C4 -13°; O2-C3-C4-S5 -78°; C3-C4-S5-C6 -41°; C3-N8-C9-C10 77°	0.00
2	C1-O2-C3-C4 0°; O2-C3-C4-S5 -88°; C3-C4-S5-C6 -60°; C3-N8-C9-C10 177°	0.38
3	C1-O2-C3-C4 -2°; O2-C3-C4-S5 -87°; C3-C4-S5-C6 -63°; C3-N8-C9-C10 -72°	0.39
4	C1-O2-C3-C4 7°; O2-C3-C4-S5 77°; C3-C4-S5-C6 72°; C3-N8-C9-C10 -76°	1.56